Enthalpies of homolysis, computed (isolated molecules, 298.15 K, ±3 kJ/mol):

O=C(NCBr)c1cccc(C(F)(F)F)c1:

bond  radicals formed                        enthalpy of homolysis (kJ/mol)
C-Br  [CH2]NC(=O)c1cccc(C(F)(F)F)c1 + [Br]   265.9
C-N   [NH]C(=O)c1cccc(C(F)(F)F)c1 + [CH2]Br  394.5
C-H   O=C(N[CH]Br)c1cccc(C(F)(F)F)c1 + [H]   399.4
C-N   O=[C]c1cccc(C(F)(F)F)c1 + [NH]CBr      402.8
C-C   O=[C]NCBr + FC(F)(F)c1c[c]ccc1         427.4
N-H   O=C([N]CBr)c1cccc(C(F)(F)F)c1 + [H]    447.7
C-C   O=C(NCBr)c1c[c]ccc1 + F[C](F)F         459.9
C-H   O=C(NCBr)c1[c]ccc(C(F)(F)F)c1 + [H]    466.1
C-H   O=C(NCBr)c1[c]c(C(F)(F)F)ccc1 + [H]    468.5
C-H   O=C(NCBr)c1c[c]cc(C(F)(F)F)c1 + [H]    475.6
C-H   O=C(NCBr)c1cc[c]c(C(F)(F)F)c1 + [H]    479.0
C-F   O=C(NCBr)c1cccc([C](F)F)c1 + [F]       498.1

O=C(NCBr)c1cccc(Cc2ccccc2)c1:

bond  radicals formed                         enthalpy of homolysis (kJ/mol)
C-Br  [CH2]NC(=O)c1cccc(Cc2ccccc2)c1 + [Br]   268.9
C-H   O=C(NCBr)c1cccc([CH]c2ccccc2)c1 + [H]   351.1
C-C   [CH2]c1cccc(C(=O)NCBr)c1 + [c]1ccccc1   382.6
C-C   O=C(NCBr)c1c[c]ccc1 + [CH2]c1ccccc1     385.0
C-N   [NH]C(=O)c1cccc(Cc2ccccc2)c1 + [CH2]Br  397.3
C-H   O=C(N[CH]Br)c1cccc(Cc2ccccc2)c1 + [H]   399.7
C-N   O=[C]c1cccc(Cc2ccccc2)c1 + [NH]CBr      404.2
C-C   O=[C]NCBr + [c]1cccc(Cc2ccccc2)c1       432.8
N-H   O=C([N]CBr)c1cccc(Cc2ccccc2)c1 + [H]    448.2
C-H   O=C(NCBr)c1[c]c(Cc2ccccc2)ccc1 + [H]    462.2
C-H   O=C(NCBr)c1[c]ccc(Cc2ccccc2)c1 + [H]    466.6
C-H   O=C(NCBr)c1cccc(Cc2c[c]ccc2)c1 + [H]    471.2
C-H   O=C(NCBr)c1cccc(Cc2[c]cccc2)c1 + [H]    471.5
C-H   O=C(NCBr)c1cc[c]c(Cc2ccccc2)c1 + [H]    471.5
C-H   O=C(NCBr)c1c[c]cc(Cc2ccccc2)c1 + [H]    472.1
C-H   O=C(NCBr)c1cccc(Cc2cc[c]cc2)c1 + [H]    472.9

O=C(NCC(F)(F)F)c1cccc(Br)c1:

bond  radicals formed                        enthalpy of homolysis (kJ/mol)
C-Br  O=C(NCC(F)(F)F)c1c[c]ccc1 + [Br]       342.0
C-C   [CH2]NC(=O)c1cccc(Br)c1 + F[C](F)F     385.4
C-H   O=C(N[CH]C(F)(F)F)c1cccc(Br)c1 + [H]   395.2
C-N   [NH]C(=O)c1cccc(Br)c1 + [CH2]C(F)(F)F  399.6
C-N   O=[C]c1cccc(Br)c1 + [NH]CC(F)(F)F      405.9
C-C   O=[C]NCC(F)(F)F + Brc1c[c]ccc1         425.8
N-H   O=C([N]CC(F)(F)F)c1cccc(Br)c1 + [H]    450.1
C-H   O=C(NCC(F)(F)F)c1[c]ccc(Br)c1 + [H]    466.9
C-H   O=C(NCC(F)(F)F)c1[c]c(Br)ccc1 + [H]    468.8
C-H   O=C(NCC(F)(F)F)c1c[c]cc(Br)c1 + [H]    473.2
C-H   O=C(NCC(F)(F)F)c1cc[c]c(Br)c1 + [H]    478.3
C-F   O=C(NC[C](F)F)c1cccc(Br)c1 + [F]       534.8

O=C(NCC(F)(F)F)c1cccc(C(F)(F)F)c1:

bond  radicals formed                              enthalpy of homolysis (kJ/mol)
C-C   [CH2]NC(=O)c1cccc(C(F)(F)F)c1 + F[C](F)F     385.1
C-H   O=C(N[CH]C(F)(F)F)c1cccc(C(F)(F)F)c1 + [H]   395.9
C-N   [NH]C(=O)c1cccc(C(F)(F)F)c1 + [CH2]C(F)(F)F  399.8
C-N   O=[C]c1cccc(C(F)(F)F)c1 + [NH]CC(F)(F)F      407.1
C-C   O=[C]NCC(F)(F)F + FC(F)(F)c1c[c]ccc1         427.1
N-H   O=C([N]CC(F)(F)F)c1cccc(C(F)(F)F)c1 + [H]    450.1
C-C   O=C(NCC(F)(F)F)c1c[c]ccc1 + F[C](F)F         460.1
C-H   O=C(NCC(F)(F)F)c1[c]ccc(C(F)(F)F)c1 + [H]    466.7
C-H   O=C(NCC(F)(F)F)c1[c]c(C(F)(F)F)ccc1 + [H]    469.5
C-H   O=C(NCC(F)(F)F)c1c[c]cc(C(F)(F)F)c1 + [H]    475.5
C-H   O=C(NCC(F)(F)F)c1cc[c]c(C(F)(F)F)c1 + [H]    479.1
C-F   O=C(NCC(F)(F)F)c1cccc([C](F)F)c1 + [F]       498.2
C-F   O=C(NC[C](F)F)c1cccc(C(F)(F)F)c1 + [F]       536.0

O=C(NCC(F)(F)F)c1cccc(C2CC2)c1:

bond  radicals formed                           enthalpy of homolysis (kJ/mol)
C-C   [CH2]NC(=O)c1cccc(C2CC2)c1 + F[C](F)F     385.9
C-H   O=C(N[CH]C(F)(F)F)c1cccc(C2CC2)c1 + [H]   394.2
C-N   [NH]C(=O)c1cccc(C2CC2)c1 + [CH2]C(F)(F)F  400.0
C-N   O=[C]c1cccc(C2CC2)c1 + [NH]CC(F)(F)F      405.1
C-H   O=C(NCC(F)(F)F)c1cccc([C]2CC2)c1 + [H]    410.5
C-C   O=[C]NCC(F)(F)F + [c]1cccc(C2CC2)c1       429.6
N-H   O=C([N]CC(F)(F)F)c1cccc(C2CC2)c1 + [H]    448.4
C-H   O=C(NCC(F)(F)F)c1cccc(C2[CH]C2)c1 + [H]   453.1
C-H   O=C(NCC(F)(F)F)c1[c]c(C2CC2)ccc1 + [H]    462.3
C-H   O=C(NCC(F)(F)F)c1[c]ccc(C2CC2)c1 + [H]    464.9
C-H   O=C(NCC(F)(F)F)c1cc[c]c(C2CC2)c1 + [H]    470.8
C-H   O=C(NCC(F)(F)F)c1c[c]cc(C2CC2)c1 + [H]    472.1
C-C   O=C(NCC(F)(F)F)c1c[c]ccc1 + [CH]1CC1      474.3
C-F   O=C(NC[C](F)F)c1cccc(C2CC2)c1 + [F]       535.9

O=C(NCC(F)(F)F)c1cccc(CO)c1:

bond  radicals formed                        enthalpy of homolysis (kJ/mol)
C-O   [CH2]c1cccc(C(=O)NCC(F)(F)F)c1 + [OH]  341.7
C-H   O=C(NCC(F)(F)F)c1cccc([CH]O)c1 + [H]   347.2
C-C   [CH2]NC(=O)c1cccc(CO)c1 + F[C](F)F     385.8
C-H   O=C(N[CH]C(F)(F)F)c1cccc(CO)c1 + [H]   394.3
C-N   [NH]C(=O)c1cccc(CO)c1 + [CH2]C(F)(F)F  399.7
C-N   O=[C]c1cccc(CO)c1 + [NH]CC(F)(F)F      405.6
C-C   O=C(NCC(F)(F)F)c1c[c]ccc1 + [CH2]O     416.6
C-C   O=[C]NCC(F)(F)F + OCc1c[c]ccc1         428.5
O-H   [O]Cc1cccc(C(=O)NCC(F)(F)F)c1 + [H]    439.6
N-H   O=C([N]CC(F)(F)F)c1cccc(CO)c1 + [H]    450.6
C-H   O=C(NCC(F)(F)F)c1[c]ccc(CO)c1 + [H]    464.7
C-H   O=C(NCC(F)(F)F)c1[c]c(CO)ccc1 + [H]    466.2
C-H   O=C(NCC(F)(F)F)c1cc[c]c(CO)c1 + [H]    472.7
C-H   O=C(NCC(F)(F)F)c1c[c]cc(CO)c1 + [H]    472.8
C-F   O=C(NC[C](F)F)c1cccc(CO)c1 + [F]       535.1

O=C(NCC(F)(F)F)c1cccc(S)c1:

bond  radicals formed                       enthalpy of homolysis (kJ/mol)
S-H   O=C(NCC(F)(F)F)c1cccc([S])c1 + [H]    339.3
C-S   O=C(NCC(F)(F)F)c1c[c]ccc1 + [SH]      368.0
C-C   [CH2]NC(=O)c1cccc(S)c1 + F[C](F)F     385.9
C-H   O=C(N[CH]C(F)(F)F)c1cccc(S)c1 + [H]   396.2
C-N   [NH]C(=O)c1cccc(S)c1 + [CH2]C(F)(F)F  399.8
C-N   O=[C]c1cccc(S)c1 + [NH]CC(F)(F)F      406.0
C-C   O=[C]NCC(F)(F)F + Sc1c[c]ccc1         427.8
N-H   O=C([N]CC(F)(F)F)c1cccc(S)c1 + [H]    450.7
C-H   O=C(NCC(F)(F)F)c1[c]c(S)ccc1 + [H]    466.4
C-H   O=C(NCC(F)(F)F)c1[c]ccc(S)c1 + [H]    466.7
C-H   O=C(NCC(F)(F)F)c1c[c]cc(S)c1 + [H]    473.3
C-H   O=C(NCC(F)(F)F)c1cc[c]c(S)c1 + [H]    475.7
C-F   O=C(NC[C](F)F)c1cccc(S)c1 + [F]       534.9

O=C(NCC1CC1)c1cccc(Br)c1:

bond  radicals formed                     enthalpy of homolysis (kJ/mol)
C-Br  O=C(NCC1CC1)c1c[c]ccc1 + [Br]       343.2
C-H   O=C(N[CH]C1CC1)c1cccc(Br)c1 + [H]   385.0
C-C   [CH2]NC(=O)c1cccc(Br)c1 + [CH]1CC1  386.8
C-N   [NH]C(=O)c1cccc(Br)c1 + [CH2]C1CC1  387.3
C-N   O=[C]c1cccc(Br)c1 + [NH]CC1CC1      405.6
C-C   O=[C]NCC1CC1 + Brc1c[c]ccc1         421.7
N-H   O=C([N]CC1CC1)c1cccc(Br)c1 + [H]    444.7
C-H   O=C(NC[C]1CC1)c1cccc(Br)c1 + [H]    446.7
C-H   O=C(NCC1[CH]C1)c1cccc(Br)c1 + [H]   456.4
C-H   O=C(NCC1CC1)c1[c]ccc(Br)c1 + [H]    466.6
C-H   O=C(NCC1CC1)c1[c]c(Br)ccc1 + [H]    468.4
C-H   O=C(NCC1CC1)c1c[c]cc(Br)c1 + [H]    472.2
C-H   O=C(NCC1CC1)c1cc[c]c(Br)c1 + [H]    477.7